Computed conformers of C=C(F)[C@]12[C@H](CCN1CCO)NC[C@@]2(O)/C=N/O (isolated molecules, atoms numbered as in the SMILES, hydrogens last, ±0.1 kcal/mol):

conformer	shape	relative energy (kcal/mol)
1	C1-C2-C4-C5 24°; C7-N8-C9-C10 85°; N8-C9-C10-O11 68°; C9-C10-O11-H30 -22°; C13-C14-O15-H34 131°; hydrogen bond O11-H···O15 2.10 Å; hydrogen bond O15-H···N17 2.04 Å	0.00
2	C1-C2-C4-C5 21°; C7-N8-C9-C10 78°; N8-C9-C10-O11 60°; C9-C10-O11-H30 -27°; C13-C14-O15-H34 65°	1.14
3	C1-C2-C4-C5 -111°; C7-N8-C9-C10 86°; N8-C9-C10-O11 55°; C9-C10-O11-H30 36°; C13-C14-O15-H34 -148°; hydrogen bond O11-H···N17 2.03 Å; hydrogen bond O15-H···N8 2.01 Å	1.26
4	C1-C2-C4-C5 -134°; C7-N8-C9-C10 150°; N8-C9-C10-O11 -57°; C9-C10-O11-H30 73°; C13-C14-O15-H34 112°; hydrogen bond O11-H···O15 2.03 Å; hydrogen bond O15-H···N17 2.01 Å	1.35
5	C1-C2-C4-C5 116°; C7-N8-C9-C10 -82°; N8-C9-C10-O11 178°; C9-C10-O11-H30 -64°; C13-C14-O15-H34 128°; hydrogen bond O15-H···N17 1.99 Å	2.22